Calculated enthalpies of homolysis (isolated molecules, 298.15 K, some bonds left out, from a machine-learned potential, ±0.5 kcal/mol)

**O=C(Br)C[N+](=O)[O-]**

bond: radicals formed | enthalpy of homolysis (kcal/mol)
- C-N: [CH2]C(=O)Br + O=[N+][O-] | 48.8
- C-Br: O=[C]C[N+](=O)[O-] + [Br] | 67.4
- C-H: O=C(Br)[CH][N+](=O)[O-] + [H] | 98.6

**O=C(Br)C[SiH3]**

- C-Br: O=[C]C[SiH3] + [Br] | 69.2
- C-Si: [CH2]C(=O)Br + [SiH3] | 83.5
- Si-H: O=C(Br)C[SiH2] + [H] | 92.4
- C-H: O=C(Br)[CH][SiH3] + [H] | 96.1

**C#CCCC(=O)C(C)=O**

- C-C: C#C[CH2] + [CH2]C(=O)C(C)=O | 71.6
- C-C: C#CCC[C]=O + C[C]=O | 73.7
- C-C: C#CC[CH2] + CC(=O)[C]=O | 84.8
- C-C: C#CCCC(=O)[C]=O + [CH3] | 85.1
- C-H: C#C[CH]CC(=O)C(C)=O + [H] | 89.8
- C-H: C#CC[CH]C(=O)C(C)=O + [H] | 91.5
- C-H: C#CCCC(=O)C([CH2])=O + [H] | 95.1
- C-C: [C]#C + [CH2]CC(=O)C(C)=O | 124.7
- C-H: [C]#CCCC(=O)C(C)=O + [H] | 133.4

**C=CCCC(=O)C(C)=O**

- C-C: [CH2]C=C + [CH2]C(=O)C(C)=O | 68.0
- C-C: C=CCC[C]=O + C[C]=O | 73.5
- C-C: [CH2]CC=C + CC(=O)[C]=O | 84.4
- C-C: C=CCCC(=O)[C]=O + [CH3] | 84.7
- C-H: C=C[CH]CC(=O)C(C)=O + [H] | 85.1
- C-H: C=CC[CH]C(=O)C(C)=O + [H] | 90.4
- C-H: [CH2]C(=O)C(=O)CCC=C + [H] | 95.1
- C-C: [CH]=C + [CH2]CC(=O)C(C)=O | 100.1
- C-H: C=[C]CCC(=O)C(C)=O + [H] | 107.9
- C-H: [CH]=CCCC(=O)C(C)=O + [H] | 111.1